# Computed proton affinities (gas phase, 298.15 K, ±3 kJ/mol)

## CC(C)(C)N(N)C1SSCCCC1(N)C#Cn1cnnn1

ion formed	atom	proton affinity (kJ/mol)
CC(C)(C)[NH+](N)C1SSCCCC1(N)C#Cn1cnnn1	N	978.5
CC(C)(C)N([NH3+])C1SSCCCC1(N)C#Cn1cnnn1	N	973.3
CC(C)(C)N(N)C1SSCCCC1([NH3+])C#Cn1cnnn1	N	969.0
CC(C)(C)N(N)C1SSCCCC1(N)C#Cn1c[nH+]nn1	N	896.2
CC(C)(C)N(N)C1SSCCCC1(N)C#Cn1cn[nH+]n1	N	892.1
CC(C)(C)N(N)C1[SH+]SCCCC1(N)C#Cn1cnnn1	S	856.5

## COc1ccc(C(O)C=CC(=O)S)cc1

ion formed	atom	proton affinity (kJ/mol)
COc1ccc(C(O)C=CC(=[OH+])S)cc1	O	897.0
C[OH+]c1ccc(C(O)C=CC(=O)S)cc1	O	790.3